# Calculated electron affinities of radicals (isolated molecules, 298.15 K, from a machine-learned potential, ±0.02 eV)

radical: anion, electron affinity (eV)
[CH2]S(=O)(=O)c1cccc(C(=O)OCC(C)C)c1: [CH2-]S(=O)(=O)c1cccc(C(=O)OCC(C)C)c1, 2.546
[CH2]S(=O)(=O)c1ccc(C(F)(F)F)c([N+](=O)[O-])c1: [CH2-]S(=O)(=O)c1ccc(C(F)(F)F)c([N+](=O)[O-])c1, 3.091
CC[N]C(=O)NCCN: CC[N-]C(=O)NCCN, 2.477
CCNC(=O)[N]CCN: CCNC(=O)[N-]CCN, 2.564
[CH2]C(=O)c1ccc(C2CC2)o1: [CH2-]C(=O)c1ccc(C2CC2)o1, 1.999
[CH2]S(=O)(=O)N1CCOC(C#N)C1: [CH2-]S(=O)(=O)N1CCOC(C#N)C1, 2.661
CS(=O)(=O)N1CCO[C](C#N)C1: CS(=O)(=O)N1CCO[C-](C#N)C1, 1.997